**Bonds broken and formed, calculated (isolated molecules, 298.15 K, bond dissociation enthalpies in kcal/mol, ±0.5 kcal/mol)**

Cc1cn[nH]c1N + ammonia, N -> Nc1cn[nH]c1N + methane, C
Broken: C-C in Cc1cn[nH]c1N 110.4, N-H in ammonia, N 107.2
Formed: C-N in Nc1cn[nH]c1N 107.6, C-H in methane, C 104.7
ΔH = 217.6 - 212.3 = 5.3 kcal/mol

C=CC[SiH2]CC=O + chloromethane, CCl -> methane, C + C=CC[SiH2]C(Cl)C=O
Broken: H-C in C=CC[SiH2]CC=O 94.7, C-Cl in chloromethane, CCl 83.6
Formed: H-C in methane, C 104.7, C-Cl in C=CC[SiH2]C(Cl)C=O 74.3
ΔH = 178.3 - 179.0 = -0.7 kcal/mol